# Isomers (computed, gas phase, 298.15 K, machine-learned potential, ±0.3 kcal/mol)

## C17H23NOS2

{"isomer": "c1ccc(CS[C@H]2C[C@]34SCNC[C@H]3CC[C@@H]4CO2)cc1", "relative_enthalpy_kcal_per_mol": 0.0}
{"isomer": "c1ccc(CS[C@H]2C[C@@]34SCNC[C@H]3CC[C@H]4CO2)cc1", "relative_enthalpy_kcal_per_mol": 2.0}
{"isomer": "c1ccc(CS[C@H]2C[C@]34SCNC[C@H]3CC[C@H]4CO2)cc1", "relative_enthalpy_kcal_per_mol": 3.0}
{"isomer": "c1ccc(CS[C@H]2C[C@]34SCNC[C@@H]3CC[C@@H]4CO2)cc1", "relative_enthalpy_kcal_per_mol": 4.3}

## C10H12BrClFN3O

{"isomer": "C[C@H]1C[C@]1(NN)[C@@H](F)Oc1cnc(Br)c(Cl)c1", "relative_enthalpy_kcal_per_mol": 0.0}
{"isomer": "C[C@H]1C[C@]1(NN)[C@H](F)Oc1cnc(Br)c(Cl)c1", "relative_enthalpy_kcal_per_mol": 0.0}
{"isomer": "C[C@H]1C[C@@]1(NN)[C@@H](F)Oc1cnc(Br)c(Cl)c1", "relative_enthalpy_kcal_per_mol": 0.7}
{"isomer": "C[C@H]1C[C@@]1(NN)[C@H](F)Oc1cnc(Br)c(Cl)c1", "relative_enthalpy_kcal_per_mol": 2.7}